# Vibrations (computed, isolated molecules, harmonic)

## FC(F)c1cc(Oc2ccccc2)[nH]n1, C10H8F2N2O

Frequencies (harmonic, cm-1): 15, 25, 52, 61, 119, 159, 258, 271, 314, 392, 408, 418, 450, 493, 523, 588, 617, 621, 678, 697, 713, 732, 780, 790, 817, 843, 866, 926, 985, 998, 1005, 1020, 1043, 1051, 1088, 1095, 1115, 1169, 1173, 1184, 1192, 1248, 1316, 1335, 1349, 1377, 1382, 1454, 1491, 1529, 1530, 1545, 1620, 1646, 1651, 3127, 3189, 3198, 3207, 3213, 3218, 3290, 3682
Zero-point energy: 106.3 kcal/mol
Entropy at 298.15 K (vibrations below 60 cm^-1 counted as 60): 469.1 J/(mol K)
Rotational constants (GHz): 1.229, 0.300, 0.269

## FCc1cc(Cc2ccccc2)[nH]n1, C11H11FN2

Frequencies (harmonic, cm-1): 17, 28, 47, 62, 117, 199, 213, 293, 332, 374, 410, 432, 486, 558, 583, 628, 663, 674, 712, 720, 772, 795, 817, 835, 862, 932, 939, 990, 996, 1008, 1013, 1019, 1038, 1050, 1050, 1100, 1160, 1173, 1190, 1199, 1202, 1232, 1264, 1304, 1332, 1336, 1364, 1399, 1450, 1484, 1488, 1502, 1508, 1521, 1534, 1613, 1634, 1654, 3045, 3070, 3096, 3134, 3170, 3174, 3188, 3198, 3210, 3263, 3659
Zero-point energy: 126.5 kcal/mol
Entropy at 298.15 K (vibrations below 60 cm^-1 counted as 60): 460.0 J/(mol K)
Rotational constants (GHz): 2.273, 0.287, 0.284

## FCc1cc(Cc2ccccc2)n[nH]1, C11H11FN2

Frequencies (harmonic, cm-1): 15, 19, 23, 57, 128, 186, 248, 274, 324, 360, 410, 438, 480, 520, 589, 623, 635, 692, 708, 724, 756, 806, 816, 838, 860, 921, 945, 988, 998, 1005, 1013, 1019, 1030, 1050, 1062, 1099, 1162, 1171, 1174, 1199, 1203, 1229, 1262, 1311, 1329, 1344, 1367, 1395, 1452, 1480, 1485, 1494, 1511, 1517, 1533, 1626, 1634, 1654, 3046, 3066, 3095, 3129, 3170, 3172, 3186, 3195, 3207, 3258, 3677
Zero-point energy: 126.4 kcal/mol
Entropy at 298.15 K (vibrations below 60 cm^-1 counted as 60): 461.2 J/(mol K)
Rotational constants (GHz): 1.474, 0.329, 0.306

## Fc1cc(Br)[nH]n1, C3H2BrFN2

Frequencies (harmonic, cm-1): 158, 211, 338, 368, 459, 477, 656, 689, 712, 784, 982, 1005, 1123, 1200, 1275, 1422, 1495, 1518, 1594, 3299, 3687
Zero-point energy: 33.5 kcal/mol
Entropy at 298.15 K (vibrations below 60 cm^-1 counted as 60): 334.0 J/(mol K)
Rotational constants (GHz): 7.481, 0.823, 0.741